Conformers (computed, isolated molecules, atoms numbered as in the SMILES, hydrogens last, from a machine-learned potential, ±0.1 kcal/mol)

**C(=N\c1cccc2nnccc12)/[C@H]1CCCCSCC1**

conformer: shape | energy above the lowest (kcal/mol)
1: C1-N2-C3-C4 -51°; N2-C1-C13-C14 -147° | 0.00
2: C1-N2-C3-C4 56°; N2-C1-C13-C14 -130° | 0.17
3: C1-N2-C3-C4 47°; N2-C1-C13-C14 122° | 0.41
4: C1-N2-C3-C4 -47°; N2-C1-C13-C14 128° | 0.48
5: C1-N2-C3-C4 49°; N2-C1-C13-C14 -124° | 0.82

**CCC/C(Cl)=N/C**

1: C1-C2-C3-C4 -58°; C2-C3-C4-Cl5 -64° | 0.00
2: C1-C2-C3-C4 180°; C2-C3-C4-Cl5 -71° | 0.22

17
CCC/C(Cl)=N/C conformer 1, 0.00 kcal/mol
C 0.8807 -1.8854 0.2878
C -0.1273 -1.6657 -0.8302
C -0.1548 -0.2177 -1.3201
C -0.4786 0.7624 -0.2377
Cl -2.1211 0.5454 0.4305
N 0.3051 1.6438 0.1792
C -0.0844 2.5533 1.2397
H 0.6214 -1.3008 1.1703
H 1.8809 -1.5842 -0.0237
H 0.9172 -2.9330 0.5808
H 0.1155 -2.3009 -1.6827
H -1.1247 -1.9529 -0.4970
H -0.8938 -0.1096 -2.1152
H 0.8204 0.0702 -1.7109
H -0.4484 2.0096 2.1116
H -0.8830 3.2119 0.8977
H 0.7748 3.1537 1.5199

17
CCC/C(Cl)=N/C conformer 2, 0.22 kcal/mol
C 2.2525 -1.5827 0.7398
C 1.1144 -0.9915 -0.0774
C 0.5066 0.2300 0.6095
C -0.6121 0.8285 -0.1803
Cl -0.0518 1.6474 -1.6662
N -1.8206 0.7555 0.1333
C -2.8503 1.3377 -0.7058
H 3.0556 -0.8569 0.8686
H 2.6707 -2.4612 0.2517
H 1.9097 -1.8805 1.7308
H 0.3300 -1.7359 -0.2237
H 1.4733 -0.7071 -1.0671
H 0.0955 -0.0486 1.5792
H 1.2762 0.9884 0.7627
H -3.8223 1.0531 -0.3167
H -2.7573 0.9988 -1.7377
H -2.7701 2.4250 -0.7006

**CCC/C(Cl)=N\C**

1: C1-C2-C3-C4 -62°; C2-C3-C4-Cl5 -69° | 0.00
2: C1-C2-C3-C4 178°; C2-C3-C4-Cl5 -77° | 0.28
3: C1-C2-C3-C4 64°; C2-C3-C4-Cl5 -94° | 1.41

17
CCC/C(Cl)=N\C conformer 1, 0.00 kcal/mol
C -1.5021 -0.1307 1.0664
C -0.0855 -0.1523 1.6222
C 0.9668 0.1963 0.5666
C 0.9880 -0.7909 -0.5649
Cl 1.5824 -2.3705 -0.0675
N 0.6441 -0.6690 -1.7655
C 0.1350 0.6189 -2.2233
H -2.2247 -0.4113 1.8304
H -1.7665 0.8643 0.7064
H -1.6088 -0.8295 0.2359
H 0.1377 -1.1363 2.0341
H 0.0041 0.5627 2.4405
H 0.7686 1.1884 0.1607
H 1.9577 0.2097 1.0208
H 0.8809 1.4067 -2.1095
H -0.7629 0.9106 -1.6774
H -0.1149 0.5329 -3.2759

17
CCC/C(Cl)=N\C conformer 2, 0.28 kcal/mol
C 0.8378 -1.9903 -1.1484
C 0.0230 -0.7090 -1.0661
C 0.6550 0.2962 -0.1019
C -0.1211 1.5791 -0.0440
Cl 0.1737 2.6141 -1.4336
N -0.9422 1.9917 0.8109
C -1.2183 1.1473 1.9674
H 0.9325 -2.4582 -0.1682
H 0.3729 -2.7101 -1.8199
H 1.8425 -1.7860 -1.5186
H -0.0582 -0.2502 -2.0519
H -0.9942 -0.9298 -0.7364
H 0.7075 -0.1331 0.8992
H 1.6728 0.5193 -0.4226
H -0.3727 1.1572 2.6566
H -2.0828 1.5491 2.4862
H -1.4282 0.1127 1.6911

17
CCC/C(Cl)=N\C conformer 3, 1.41 kcal/mol
C -0.6283 -1.1542 1.7932
C 0.1172 -1.1922 0.4670
C -0.5861 -0.4323 -0.6650
C -0.6944 1.0445 -0.4020
Cl -2.2101 1.5286 0.3417
N 0.1389 1.9559 -0.6342
C 1.3952 1.5917 -1.2789
H -0.1193 -1.7687 2.5339
H -0.6944 -0.1409 2.1852
H -1.6449 -1.5307 1.6803
H 0.2357 -2.2269 0.1420
H 1.1235 -0.7919 0.6010
H -0.0251 -0.5665 -1.5912
H -1.5836 -0.8414 -0.8164
H 1.2189 1.1988 -2.2819
H 1.9481 0.8438 -0.7101
H 2.0087 2.4825 -1.3649

**NC(=O)CCCCC[N+](=O)[O-]**

1: H12-N1-C2-O3 178°; N1-C2-C4-C5 -155°; C2-C4-C5-C6 68°; C4-C5-C6-C7 -177°; C5-C6-C7-C8 -179° | 0.00
2: H12-N1-C2-O3 7°; N1-C2-C4-C5 -159°; C2-C4-C5-C6 69°; C4-C5-C6-C7 -172°; C5-C6-C7-C8 -60° | 0.13
3: H12-N1-C2-O3 -8°; N1-C2-C4-C5 -37°; C2-C4-C5-C6 -61°; C4-C5-C6-C7 -177°; C5-C6-C7-C8 -58°; hydrogen bond N1-H···O10 2.24 Å | 0.21
4: H12-N1-C2-O3 -177°; N1-C2-C4-C5 84°; C2-C4-C5-C6 51°; C4-C5-C6-C7 58°; C5-C6-C7-C8 179° | 0.61
5: H12-N1-C2-O3 -7°; N1-C2-C4-C5 161°; C2-C4-C5-C6 -69°; C4-C5-C6-C7 179°; C5-C6-C7-C8 -178° | 0.91